# Computed conformers of C1CN[C@H]2CCCSCO[C@@H]2C1 (isolated molecules, atoms numbered as in the SMILES, hydrogens last, machine-learned potential, ±0.4 kJ/mol)

conformer	shape	relative energy (kJ/mol)
1	C5 on C4 equatorial; O10 on C11 equatorial	0.0
2	differs in other angles	9.5
3	differs in other angles	11.7
4	differs in other angles	24.3
5	differs in other angles	27.4